Calculated conformers (gas phase, atoms numbered as in the SMILES, hydrogens last, ±0.1 kcal/mol)

**CS(=O)(=O)[C@@H]1CCCN(CCO)[C@@H]1C(F)F**

| conformer | shape | energy above the lowest (kcal/mol) |
| --- | --- | --- |
| 1 | C1-S2-C5-C6 -116°; C8-N9-C10-C11 -96°; N9-C10-C11-O12 -64°; C10-C11-O12-H31 56°; N9-C13-C14-F15 91°; S2 on C5 axial; C10 on N9 equatorial; C14 on C13 equatorial; hydrogen bond O12-H···O4 2.11 Å | 0.00 |
| 2 | C1-S2-C5-C6 179°; C8-N9-C10-C11 83°; N9-C10-C11-O12 54°; C10-C11-O12-H31 -43°; N9-C13-C14-F15 139°; S2 on C5 equatorial; C10 on N9 equatorial; C14 on C13 axial; hydrogen bond O12-H···N9 2.24 Å | 1.20 |
| 3 | C1-S2-C5-C6 -72°; C8-N9-C10-C11 86°; N9-C10-C11-O12 -70°; C10-C11-O12-H31 -180°; N9-C13-C14-F15 57°; S2 on C5 equatorial; C10 on N9 equatorial; C14 on C13 axial | 3.08 |
| 4 | C1-S2-C5-C6 -73°; C8-N9-C10-C11 174°; N9-C10-C11-O12 -54°; C10-C11-O12-H31 -178°; N9-C13-C14-F15 -56°; S2 on C5 equatorial; C10 on N9 equatorial; C14 on C13 axial | 3.16 |
| 5 | C1-S2-C5-C6 -74°; C8-N9-C10-C11 82°; N9-C10-C11-O12 69°; C10-C11-O12-H31 -180°; N9-C13-C14-F15 -60°; S2 on C5 equatorial; C10 on N9 equatorial; C14 on C13 axial | 3.39 |

**CN(C)/C=C\CCc1ccccc1**

| conformer | shape | energy above the lowest (kcal/mol) |
| --- | --- | --- |
| 1 | C1-N2-C4-C5 -144°; C4-C5-C6-C7 101°; C5-C6-C7-C8 -74°; C6-C7-C8-C9 87° | 0.00 |
| 2 | C1-N2-C4-C5 150°; C4-C5-C6-C7 103°; C5-C6-C7-C8 -74°; C6-C7-C8-C9 83° | 0.08 |
| 3 | C1-N2-C4-C5 165°; C4-C5-C6-C7 -137°; C5-C6-C7-C8 -63°; C6-C7-C8-C9 104° | 0.90 |
| 4 | C1-N2-C4-C5 149°; C4-C5-C6-C7 95°; C5-C6-C7-C8 178°; C6-C7-C8-C9 90° | 0.94 |
| 5 | C1-N2-C4-C5 163°; C4-C5-C6-C7 114°; C5-C6-C7-C8 63°; C6-C7-C8-C9 -101° | 1.12 |

**NCN(C(=O)[C@@H]1C[C@@H]1O)c1cnns1**

| conformer | shape | energy above the lowest (kcal/mol) |
| --- | --- | --- |
| 1 | H15-N1-C2-N3 -62°; N1-C2-N3-C4 -94°; C2-N3-C4-O5 168°; N3-C4-C6-C7 157°; C7-C8-O9-H23 66°; hydrogen bond N1-H···O9 2.24 Å | 0.00 |
| 2 | H15-N1-C2-N3 -62°; N1-C2-N3-C4 77°; C2-N3-C4-O5 -2°; N3-C4-C6-C7 -155°; C7-C8-O9-H23 -38°; hydrogen bond O9-H···O5 1.98 Å | 1.14 |
| 3 | H15-N1-C2-N3 -62°; N1-C2-N3-C4 73°; C2-N3-C4-O5 6°; N3-C4-C6-C7 -147°; C7-C8-O9-H23 -45°; hydrogen bond O9-H···O5 1.88 Å | 1.52 |
| 4 | H15-N1-C2-N3 -175°; N1-C2-N3-C4 87°; C2-N3-C4-O5 175°; N3-C4-C6-C7 164°; C7-C8-O9-H23 63° | 2.82 |
| 5 | H15-N1-C2-N3 -62°; N1-C2-N3-C4 92°; C2-N3-C4-O5 -172°; N3-C4-C6-C7 -88°; C7-C8-O9-H23 -94°; hydrogen bond O9-H···O5 1.90 Å | 4.64 |

**NCN(C(=O)[C@@H]1C[C@H]1O)c1cnns1**

| conformer | shape | energy above the lowest (kcal/mol) |
| --- | --- | --- |
| 1 | H15-N1-C2-N3 63°; N1-C2-N3-C4 -88°; C2-N3-C4-O5 179°; N3-C4-C6-C7 -154°; C7-C8-O9-H23 -77° | 0.00 |
| 2 | H15-N1-C2-N3 63°; N1-C2-N3-C4 -86°; C2-N3-C4-O5 177°; N3-C4-C6-C7 -160°; C7-C8-O9-H23 -78° | 0.02 |
| 3 | H15-N1-C2-N3 60°; N1-C2-N3-C4 90°; C2-N3-C4-O5 -180°; N3-C4-C6-C7 -153°; C7-C8-O9-H23 159° | 0.11 |
| 4 | H15-N1-C2-N3 176°; N1-C2-N3-C4 -85°; C2-N3-C4-O5 -175°; N3-C4-C6-C7 -133°; C7-C8-O9-H23 -80° | 2.14 |
| 5 | H15-N1-C2-N3 -62°; N1-C2-N3-C4 77°; C2-N3-C4-O5 -2°; N3-C4-C6-C7 -167°; C7-C8-O9-H23 -78° | 2.28 |

**CSc1cc(C(F)(F)F)cc(-c2ccccc2)n1**

| conformer | shape | energy above the lowest (kcal/mol) |
| --- | --- | --- |
| 1 | C1-S2-C3-C4 -179°; C4-C5-C6-F7 92°; C10-C11-C12-C13 -26° | 0.00 |
| 2 | C1-S2-C3-C4 180°; C4-C5-C6-F7 -34°; C10-C11-C12-C13 -154° | 0.05 |
| 3 | C1-S2-C3-C4 179°; C4-C5-C6-F7 52°; C10-C11-C12-C13 26° | 0.14 |
| 4 | C1-S2-C3-C4 -180°; C4-C5-C6-F7 168°; C10-C11-C12-C13 160° | 0.15 |
| 5 | C1-S2-C3-C4 179°; C4-C5-C6-F7 -180°; C10-C11-C12-C13 26° | 0.15 |

**OCc1ccccc1CF**

| conformer | shape | energy above the lowest (kcal/mol) |
| --- | --- | --- |
| 1 | H11-O1-C2-C3 -64°; O1-C2-C3-C4 -92°; C7-C8-C9-F10 118° | 0.00 |
| 2 | H11-O1-C2-C3 63°; O1-C2-C3-C4 22°; C7-C8-C9-F10 121° | 1.40 |
| 3 | H11-O1-C2-C3 -94°; O1-C2-C3-C4 -135°; C7-C8-C9-F10 -133° | 1.49 |
| 4 | H11-O1-C2-C3 168°; O1-C2-C3-C4 117°; C7-C8-C9-F10 118° | 1.83 |